Conformers, calculated (gas phase, atoms numbered as in the SMILES, hydrogens last, machine-learned potential, ±0.4 kJ/mol)

CNc1c(S(C)(=O)=O)nnc(C(C)C)c1C

conformer,shape,relative energy (kJ/mol)
1,C1-N2-C3-C4 -115°; C3-C4-S5-C6 -169°; N10-C11-C12-C13 42°; hydrogen bond N2-H···O7 2.12 Å,0.00
2,C1-N2-C3-C4 -113°; C3-C4-S5-C6 -171°; N10-C11-C12-C13 -39°; hydrogen bond N2-H···O8 2.14 Å,2.08
3,C1-N2-C3-C4 140°; C3-C4-S5-C6 -148°; N10-C11-C12-C13 -104°; hydrogen bond N2-H···O8 1.93 Å,5.38
4,C1-N2-C3-C4 -115°; C3-C4-S5-C6 -169°; N10-C11-C12-C13 131°; hydrogen bond N2-H···O7 2.11 Å,9.43

CC(=O)[C@H](O)C(=O)OCC#N

conformer,shape,relative energy (kJ/mol)
1,C1-C2-C4-O5 177°; C2-C4-O5-H16 -2°; C2-C4-C6-O7 -93°; C4-C6-O8-C9 -174°; C6-O8-C9-C10 74°; hydrogen bond O5-H···O3 1.97 Å,0.00
2,C1-C2-C4-O5 179°; C2-C4-O5-H16 -6°; C2-C4-C6-O7 84°; C4-C6-O8-C9 172°; C6-O8-C9-C10 -79°; hydrogen bond O5-H···O3 1.97 Å,2.46
3,C1-C2-C4-O5 -55°; C2-C4-O5-H16 -100°; C2-C4-C6-O7 102°; C4-C6-O8-C9 174°; C6-O8-C9-C10 81°; hydrogen bond O5-H···O7 2.14 Å,7.82
4,C1-C2-C4-O5 17°; C2-C4-O5-H16 -113°; C2-C4-C6-O7 109°; C4-C6-O8-C9 178°; C6-O8-C9-C10 78°; hydrogen bond O5-H···O7 2.07 Å,8.31

18
CC(=O)[C@H](O)C(=O)OCC#N conformer 1, 0.00 kJ/mol
C -0.3275 -2.1321 0.5771
C -0.3105 -1.5545 -0.8023
O 0.2868 -2.0428 -1.7334
C -1.0828 -0.2486 -1.0626
O -0.9038 0.1679 -2.3718
C -0.6248 0.7780 -0.0422
O -1.1653 0.9734 1.0120
O 0.5126 1.3887 -0.4276
C 1.0610 2.2611 0.5570
C 1.6743 1.4873 1.6435
N 2.1643 0.8528 2.4754
H -1.3210 -2.0673 1.0165
H 0.0179 -3.1600 0.5436
H 0.3424 -1.5503 1.2139
H -2.1379 -0.4335 -0.8424
H -0.2997 -0.4764 -2.7704
H 0.2931 2.9127 0.9665
H 1.8209 2.8434 0.0469

18
CC(=O)[C@H](O)C(=O)OCC#N conformer 2, 2.46 kJ/mol
C -1.1471 1.1501 -1.1724
C -1.4857 1.0526 0.2822
O -1.9987 1.9457 0.9141
C -1.1505 -0.2470 1.0363
O -1.5171 -0.1453 2.3658
C 0.3436 -0.4989 0.8974
O 1.2011 -0.0216 1.5783
O 0.5849 -1.3206 -0.1601
C 1.9671 -1.4776 -0.4714
C 2.4469 -0.3151 -1.2291
N 2.7827 0.6056 -1.8410
H -0.0734 1.3182 -1.2798
H -1.6796 1.9867 -1.6125
H -1.3841 0.2238 -1.6922
H -1.6778 -1.0684 0.5433
H -1.8089 0.7700 2.4896
H 2.5560 -1.5885 0.4356
H 2.0407 -2.3698 -1.0842

18
CC(=O)[C@H](O)C(=O)OCC#N conformer 3, 7.82 kJ/mol
C -1.8941 -2.2616 -0.9149
C -1.2676 -0.9252 -0.6512
O -1.6494 0.1073 -1.1500
C -0.0879 -0.9371 0.3413
O -0.4882 -1.5203 1.5546
C 0.3720 0.4825 0.5701
O 0.0899 1.1139 1.5524
O 1.1014 0.9447 -0.4534
C 1.4446 2.3269 -0.3590
C 2.5980 2.5295 0.5246
N 3.5226 2.6963 1.1965
H -1.1663 -2.9085 -1.4065
H -2.1624 -2.7344 0.0275
H -2.7661 -2.1388 -1.5484
H 0.7288 -1.5238 -0.0840
H -0.6734 -0.7892 2.1579
H 1.7001 2.6366 -1.3667
H 0.5981 2.9010 0.0094

18
CC(=O)[C@H](O)C(=O)OCC#N conformer 4, 8.31 kJ/mol
C 1.8396 -1.8139 1.2158
C 1.6622 -0.7234 0.2022
O 2.1005 -0.7686 -0.9206
C 0.8638 0.5195 0.6560
O 0.7591 0.6049 2.0459
C -0.5215 0.4590 0.0464
O -1.5094 0.2435 0.7003
O -0.5133 0.6553 -1.2754
C -1.7924 0.5534 -1.9025
C -2.5906 1.7644 -1.6848
N -3.2180 2.7231 -1.5373
H 2.3499 -2.6504 0.7501
H 0.8711 -2.1239 1.6086
H 2.4106 -1.4368 2.0623
H 1.3829 1.3890 0.2502
H -0.1718 0.4776 2.2683
H -1.5876 0.4368 -2.9614
H -2.3353 -0.3094 -1.5243

C/N=C(/CS(C)(=O)=O)c1ccc(C)cc1

conformer,shape,relative energy (kJ/mol)
1,N2-C3-C4-S5 -76°; C3-C4-S5-C6 70°; N2-C3-C9-C10 -56°,0.00
2,N2-C3-C4-S5 -85°; C3-C4-S5-C6 74°; N2-C3-C9-C10 -116°,2.94
3,N2-C3-C4-S5 86°; C3-C4-S5-C6 -74°; N2-C3-C9-C10 -61°,2.97
4,N2-C3-C4-S5 -112°; C3-C4-S5-C6 -83°; N2-C3-C9-C10 -117°,6.75

C/N=C(\CS(C)(=O)=O)c1ccc(C)cc1

conformer,shape,relative energy (kJ/mol)
1,N2-C3-C4-S5 85°; C3-C4-S5-C6 59°; N2-C3-C9-C10 -24°,0.00
2,N2-C3-C4-S5 91°; C3-C4-S5-C6 62°; N2-C3-C9-C10 -26°,0.30
3,N2-C3-C4-S5 94°; C3-C4-S5-C6 -5°; N2-C3-C9-C10 -169°,3.79
4,N2-C3-C4-S5 -94°; C3-C4-S5-C6 52°; N2-C3-C9-C10 171°,3.95
5,N2-C3-C4-S5 84°; C3-C4-S5-C6 -175°; N2-C3-C9-C10 -159°,5.01